# Geometry and vibrations (calculated, isolated molecules, Å, at the energy minimum)

## N#CCOC(=O)COS(=O)(=O)O, C4H5NO6S

Vibrational wavenumbers, cm⁻¹: 32, 43, 71, 105, 154, 204, 233, 286, 308, 327, 365, 379, 450, 526, 556, 565, 576, 637, 649, 720, 773, 898, 916, 936, 1034, 1039, 1056, 1131, 1233, 1251, 1290, 1297, 1315, 1400, 1435, 1464, 1481, 1483, 1803, 2306, 3090, 3104, 3150, 3170, 3542
Zero-point energy: 292 kJ/mol
Entropy at 298.15 K (vibrations below 60 cm^-1 counted as 60): 448.7 J/(mol K)
Rotational constants (GHz): 2.398, 0.409, 0.394

17
N#CCOC(=O)COS(=O)(=O)O
C -0.445 1.090 -0.881
C 0.706 -3.065 -0.996
C -0.080 -0.256 -0.302
O -1.085 1.907 1.597
O 1.346 1.866 1.852
O 0.731 -0.466 0.563
N 1.677 -3.482 -1.461
H -1.506 1.266 -0.713
O 0.345 2.137 -0.350
O -0.800 -1.216 -0.894
H -0.480 -2.558 0.659
O 0.310 3.927 1.274
C -0.539 -2.544 -0.426
H 1.326 0.917 1.614
S 0.118 2.539 1.180
H -1.378 -3.141 -0.767
H -0.247 1.079 -1.950

## N#CCOC(=O)Cc1ccc([N+](=O)[O-])cc1, C10H8N2O4

Vibrational wavenumbers, cm⁻¹: 10, 21, 30, 54, 71, 75, 138, 204, 242, 276, 300, 328, 350, 377, 412, 417, 490, 528, 547, 619, 639, 689, 696, 743, 777, 838, 842, 852, 873, 895, 935, 962, 985, 998, 1037, 1048, 1073, 1121, 1134, 1156, 1199, 1223, 1278, 1312, 1319, 1340, 1351, 1387, 1406, 1451, 1478, 1482, 1536, 1588, 1650, 1657, 1814, 2304, 3084, 3099, 3146, 3164, 3191, 3193, 3237, 3238
Zero-point energy: 454 kJ/mol
Entropy at 298.15 K (vibrations below 60 cm^-1 counted as 60): 508.7 J/(mol K)
Rotational constants (GHz): 0.989, 0.276, 0.253

24
N#CCOC(=O)Cc1ccc([N+](=O)[O-])cc1
H 0.166 -2.693 -0.480
H 1.408 -1.144 -1.748
C 1.418 -0.448 -0.921
H 2.640 1.014 -1.942
C 2.095 1.629 0.029
N -3.484 1.477 -0.082
O 3.396 3.125 -1.145
H -3.970 -1.644 -0.157
H -3.687 -1.129 -1.841
N 2.819 2.901 -0.091
O -2.002 -1.499 -0.803
H 1.442 2.066 2.017
C 0.746 0.145 1.316
O -2.170 -1.663 1.435
O 2.799 3.656 0.869
C 2.107 0.752 -1.042
H 0.225 -2.576 1.292
C -3.428 0.366 -0.394
H 0.207 -0.089 2.224
C -1.507 -1.742 0.437
C -0.036 -2.052 0.375
C -3.350 -1.039 -0.814
C 0.739 -0.761 0.254
C 1.425 1.350 1.211

## N#Cc1ccc(CC(=O)OCC2CC2)cc1, C13H13NO2

Vibrational wavenumbers, cm⁻¹: 12, 17, 24, 64, 77, 94, 132, 146, 239, 246, 288, 317, 364, 392, 406, 415, 460, 509, 548, 556, 638, 656, 695, 726, 782, 795, 812, 835, 851, 855, 861, 894, 935, 952, 972, 976, 992, 1030, 1041, 1042, 1060, 1086, 1126, 1138, 1155, 1199, 1205, 1217, 1221, 1228, 1230, 1287, 1312, 1317, 1329, 1353, 1387, 1442, 1446, 1477, 1483, 1500, 1521, 1547, 1614, 1660, 1790, 2280, 3081, 3086, 3138, 3149, 3149, 3155, 3174, 3190, 3190, 3210, 3211, 3237, 3251
Zero-point energy: 613 kJ/mol
Entropy at 298.15 K (vibrations below 60 cm^-1 counted as 60): 514.1 J/(mol K)
Rotational constants (GHz): 0.839, 0.311, 0.264

29
N#Cc1ccc(CC(=O)OCC2CC2)cc1
H -2.232 2.090 -0.343
H -0.902 -2.535 -0.660
C -0.443 1.683 0.767
C 0.561 -2.962 -2.262
H -1.016 0.296 3.815
H -2.213 1.002 1.768
C -0.475 0.726 2.985
C 0.941 1.831 0.859
C 0.909 0.878 3.068
H 1.488 2.250 0.026
H 0.624 -2.837 -3.333
C 1.619 1.434 2.001
C -1.142 1.126 1.836
C -1.258 -1.143 -2.304
C -0.415 -2.093 -1.519
H -0.733 -0.794 -3.190
C 1.061 -1.837 -1.402
H 2.690 1.549 2.074
O 0.096 1.187 -2.352
H 1.539 -2.089 -0.468
H 0.697 -3.973 -1.914
C -1.157 2.074 -0.503
C -0.813 1.064 -1.572
H 1.446 -0.961 -1.900
H -2.208 -1.589 -2.590
H -0.821 3.049 -0.847
O -1.619 -0.003 -1.491
C 1.606 0.459 4.249
N 2.169 0.117 5.202